Computed positions (Å), a relaxed molecule. Atoms in the order of the SMILES, hydrogens last

C[Si](C)(C)CC(=O)/N=C\CF:

Bonds of each atom but hydrogen, with their lengths:
C1: Si2 1.866, H12 1.091, H13 1.091, H14 1.091
Si2: C1 1.866, C3 1.861, C4 1.862, C5 1.903
C3: Si2 1.861, H15 1.091, H16 1.090, H17 1.090
C4: Si2 1.862, H18 1.090, H19 1.091, H20 1.090
C5: Si2 1.903, C6 1.485, H21 1.090, H22 1.090
C6: C5 1.485, O7 1.215, N8 1.421
O7: C6 1.215
N8: C6 1.421, C9 1.270
C9: N8 1.270, C10 1.502, H23 1.087
C10: C9 1.502, F11 1.385, H24 1.089, H25 1.089
F11: C10 1.385

Double bonds: C6=O7, N8=C9

Positions:
C1 1.418 -2.824 0.733
Si2 0.888 -1.041 0.875
C3 0.227 -0.678 2.576
C4 2.301 0.098 0.457
C5 -0.525 -0.780 -0.372
C6 -0.951 0.642 -0.407
O7 -1.720 1.149 0.385
N8 -0.279 1.417 -1.390
C9 -0.972 2.205 -2.105
C10 -2.461 2.395 -2.069
F11 -2.860 2.878 -3.304
H12 0.590 -3.503 0.942
H13 2.215 -3.043 1.445
H14 1.794 -3.048 -0.266
H15 -0.558 -1.383 2.853
H16 -0.201 0.324 2.620
H17 1.018 -0.744 3.323
H18 3.137 -0.062 1.138
H19 2.655 -0.069 -0.561
H20 1.999 1.143 0.529
H21 -0.180 -1.101 -1.355
H22 -1.364 -1.395 -0.046
H23 -0.453 2.828 -2.829
H24 -2.729 3.127 -1.308
H25 -2.995 1.468 -1.866